Electron affinities of radicals, computed (gas phase, 298.15 K, ±2 kJ/mol):

radical,anion,electron affinity (kJ/mol)
CN=C(C[CH]C(=O)O)OC,CN=C(C[CH-]C(=O)O)OC,195.0
[CH2]C(=O)NCC(CO)C(F)F,[CH2-]C(=O)NCC(CO)C(F)F,207.3
C=CC1C[C](S(C)(=O)=O)CCC1C=O,C=CC1C[C-](S(C)(=O)=O)CCC1C=O,208.1
[CH2]C(=O)ON1CC(C)CC1=O,[CH2-]C(=O)ON1CC(C)CC1=O,211.7
C=CC1CC(S(C)(=O)=O)CC[C]1C=O,C=CC1CC(S(C)(=O)=O)CC[C-]1C=O,214.2
CC(=O)ON1CC(C)[CH]C1=O,CC(=O)ON1CC(C)[CH-]C1=O,214.3
[CH2]S(=O)(=O)C1CCC(C=O)C(C=C)C1,C=CC1CC(S([CH2-])(=O)=O)CCC1C=O,225.7
CC(C)(C)CC([O])CF,CC(C)(C)CC([O-])CF,234.2
CC(=O)NCC(C[O])C(F)F,CC(=O)NCC(C[O-])C(F)F,308.7
CC(=O)[N]CC(CO)C(F)F,CC(=O)[N-]CC(CO)C(F)F,337.4
CN=C(CCC([O])=O)OC,CN=C(CCC(=O)[O-])OC,345.4